## Effects of one substituent (computed, isolated molecules, 298.15 K, machine-learned potential, ±0.6 kcal/mol)

### Bond dissociation enthalpy

{"substituent": "tert-butyl", "molecule": "CC(C)(C)CC(N)CC#N", "product": "CC(C)(C)CC([NH])CC#N + [H]", "bond_dissociation_enthalpy_kcal_per_mol": 100.6}
{"substituent": "cyclopropyl", "molecule": "N#CCC(N)CC1CC1", "product": "N#CCC([NH])CC1CC1 + [H]", "bond_dissociation_enthalpy_kcal_per_mol": 101.3}
{"substituent": "vinyl", "molecule": "C=CCC(N)CC#N", "product": "C=CCC([NH])CC#N + [H]", "bond_dissociation_enthalpy_kcal_per_mol": 101.3}
{"substituent": "dimethylamino", "molecule": "CN(C)CC(N)CC#N", "product": "CN(C)CC([NH])CC#N + [H]", "bond_dissociation_enthalpy_kcal_per_mol": 101.4}
{"substituent": "H", "molecule": "CC(N)CC#N", "product": "CC([NH])CC#N + [H]", "bond_dissociation_enthalpy_kcal_per_mol": 101.4}
{"substituent": "mercapto", "molecule": "N#CCC(N)CS", "product": "N#CCC([NH])CS + [H]", "bond_dissociation_enthalpy_kcal_per_mol": 101.5}
{"substituent": "2-furyl", "molecule": "N#CCC(N)Cc1ccco1", "product": "N#CCC([NH])Cc1ccco1 + [H]", "bond_dissociation_enthalpy_kcal_per_mol": 101.6}
{"substituent": "fluoro", "molecule": "N#CCC(N)CF", "product": "N#CCC([NH])CF + [H]", "bond_dissociation_enthalpy_kcal_per_mol": 101.8}
{"substituent": "fluoromethyl", "molecule": "N#CCC(N)CCF", "product": "N#CCC([NH])CCF + [H]", "bond_dissociation_enthalpy_kcal_per_mol": 101.9}
{"substituent": "methylsulfonyl", "molecule": "CS(=O)(=O)CC(N)CC#N", "product": "CS(=O)(=O)CC([NH])CC#N + [H]", "bond_dissociation_enthalpy_kcal_per_mol": 102.1}
{"substituent": "isopropenyl", "molecule": "C=C(C)CC(N)CC#N", "product": "C=C(C)CC([NH])CC#N + [H]", "bond_dissociation_enthalpy_kcal_per_mol": 102.2}
{"substituent": "formyl", "molecule": "N#CCC(N)CC=O", "product": "N#CCC([NH])CC=O + [H]", "bond_dissociation_enthalpy_kcal_per_mol": 102.3}
{"substituent": "methylthio", "molecule": "CSCC(N)CC#N", "product": "CSCC([NH])CC#N + [H]", "bond_dissociation_enthalpy_kcal_per_mol": 102.3}
{"substituent": "aminomethyl", "molecule": "N#CCC(N)CCN", "product": "N#CCC([NH])CCN + [H]", "bond_dissociation_enthalpy_kcal_per_mol": 102.5}

### Hydrolysis of the C(=O)-O bond with O

{"substituent": "carbamoyl", "molecule": "C#CCC(=O)OC(=O)CC(N)=O", "product": "C#CCC(=O)O + NC(=O)CC(=O)O", "reaction_enthalpy_kcal_per_mol": -11.0}
{"substituent": "carboxymethyl", "molecule": "C#CCC(=O)OC(=O)CCC(=O)O", "product": "C#CCC(=O)O + O=C(O)CCC(=O)O", "reaction_enthalpy_kcal_per_mol": -10.0}
{"substituent": "trimethylsilyl", "molecule": "C#CCC(=O)OC(=O)C[Si](C)(C)C", "product": "C#CCC(=O)O + C[Si](C)(C)CC(=O)O", "reaction_enthalpy_kcal_per_mol": -9.7}
{"substituent": "H", "molecule": "C#CCC(=O)OC(C)=O", "product": "C#CCC(=O)O + CC(=O)O", "reaction_enthalpy_kcal_per_mol": -9.6}
{"substituent": "ethynyl", "molecule": "C#CCC(=O)OC(=O)CC#C", "product": "C#CCC(=O)O + C#CCC(=O)O", "reaction_enthalpy_kcal_per_mol": -9.5}
{"substituent": "tert-butyl", "molecule": "C#CCC(=O)OC(=O)CC(C)(C)C", "product": "C#CCC(=O)O + CC(C)(C)CC(=O)O", "reaction_enthalpy_kcal_per_mol": -8.9}

### Proton affinity

{"substituent": "cyanomethyl", "molecule": "CN(C)[SiH2]OCCC#N", "product": "CN(C)[SiH2][OH+]CCC#N", "proton_affinity_kcal_per_mol": 193.6}
{"substituent": "4-nitrophenyl", "molecule": "CN(C)[SiH2]OCc1ccc([N+](=O)[O-])cc1", "product": "CN(C)[SiH2][OH+]Cc1ccc([N+](=O)[O-])cc1", "proton_affinity_kcal_per_mol": 195.2}
{"substituent": "fluoromethyl", "molecule": "CN(C)[SiH2]OCCF", "product": "CN(C)[SiH2][OH+]CCF", "proton_affinity_kcal_per_mol": 198.0}
{"substituent": "H", "molecule": "CO[SiH2]N(C)C", "product": "C[OH+][SiH2]N(C)C", "proton_affinity_kcal_per_mol": 198.6}
{"substituent": "4-chlorophenyl", "molecule": "CN(C)[SiH2]OCc1ccc(Cl)cc1", "product": "CN(C)[SiH2][OH+]Cc1ccc(Cl)cc1", "proton_affinity_kcal_per_mol": 200.8}
{"substituent": "cyclopropyl", "molecule": "CN(C)[SiH2]OCC1CC1", "product": "CN(C)[SiH2][OH+]CC1CC1", "proton_affinity_kcal_per_mol": 204.8}
{"substituent": "allyl", "molecule": "C=CCCO[SiH2]N(C)C", "product": "C=CCC[OH+][SiH2]N(C)C", "proton_affinity_kcal_per_mol": 206.2}
{"substituent": "benzyl", "molecule": "CN(C)[SiH2]OCCc1ccccc1", "product": "CN(C)[SiH2][OH+]CCc1ccccc1", "proton_affinity_kcal_per_mol": 206.4}
{"substituent": "methoxymethyl", "molecule": "COCCO[SiH2]N(C)C", "product": "COCC[OH+][SiH2]N(C)C", "proton_affinity_kcal_per_mol": 207.5}